Bond lengths and angles (computed, gas phase, atoms numbered as in the SMILES, hydrogens last)

COc1cccnc1C(F)(F)F

bond    length (Å)
C1-O2   1.417
O2-C3   1.347
C3:C4   1.390
C4:C5   1.390
C5:C6   1.384
C6:N7   1.336
N7:C8   1.322
C8-C9   1.515
C9-F10  1.339
C9-F11  1.324
C9-F12  1.339
C8:C3   1.405

angle      value (degrees)
C1-O2-C3   117.1
O2-C3-C4   125.0
O2-C3-C8   117.2
C4-C3-C8   117.7
C3-C4-C5   118.5
C4-C5-C6   119.3
C5-C6-N7   122.6
C6-N7-C8   118.3
N7-C8-C9   116.7
N7-C8-C3   123.6
C9-C8-C3   119.7
C8-C9-F10  111.2
C8-C9-F11  111.9
C8-C9-F12  111.1

COc1cccnc1N(C)C

bond    length (Å)
C1-O2   1.414
O2-C3   1.360
C3:C4   1.380
C4:C5   1.399
C5:C6   1.375
C6:N7   1.343
N7:C8   1.326
C8-N9   1.393
N9-C10  1.457
N9-C11  1.452
C8:C3   1.424

angle       value (degrees)
C1-O2-C3    116.7
O2-C3-C4    124.2
O2-C3-C8    117.1
C4-C3-C8    118.6
C3-C4-C5    119.3
C4-C5-C6    118.2
C5-C6-N7    123.1
C6-N7-C8    119.5
N7-C8-N9    118.1
N7-C8-C3    121.2
N9-C8-C3    120.6
C8-N9-C10   116.7
C8-N9-C11   115.0
C10-N9-C11  111.3